## Computed enthalpies of isomers (isolated molecules, 298.15 K)

### C5H10N4O2 (±2 kJ/mol)

isomer	enthalpy above the lowest of these (kJ/mol)
CCO[C@H](C)Oc1nnn[nH]1	172.6
CCO[C@H](CO)c1nnn[nH]1	172.2
CC(C)N(N)c1nnc(O)o1	163.3
CO[C@](O)(CN)n1nccn1	116.8
Nc1n[nH]c(C[C@H](O)CO)n1	0.0

### C10H16O3S (±1 kJ/mol)

isomer	enthalpy above the lowest of these (kJ/mol)
CS(=O)(=O)[C@H]1CCC(=O)[C@H](C2CC2)C1	0.9
CS(=O)(=O)[C@H]1CCC(=O)[C@@H](C2CC2)C1	0.0

### C6H8BrFO2S (±0.9 kJ/mol)

isomer	enthalpy above the lowest of these (kJ/mol)
COC(=O)[C@H]1CS[C@@H](F)[C@H]1Br	19.5
COC(=O)[C@H]1CS[C@H](F)[C@@H]1Br	4.4
COC(=O)[C@H]1CS[C@@H](F)[C@@H]1Br	3.5
COC(=O)[C@H]1CS[C@H](F)[C@H]1Br	0.0

### C11H17FN2O4 (±1.2 kJ/mol)

isomer	enthalpy above the lowest of these (kJ/mol)
O=C(O)N[C@H]1CCC[C@H](F)[C@H](/C=C\[N+](=O)[O-])CC1	9.4
O=C(O)N[C@H]1CCC[C@@H](F)[C@H](/C=C/[N+](=O)[O-])CC1	3.9
O=C(O)N[C@H]1CCC[C@H](F)[C@H](/C=C/[N+](=O)[O-])CC1	3.5
O=C(O)N[C@H]1CCC[C@H](F)[C@@H](/C=C/[N+](=O)[O-])CC1	0.0